## Computed bond lengths and angles (gas phase, atoms numbered as in the SMILES, hydrogens last)

### C#C[C@@H]1CSC[C@H]2C[C@@H](CNCN)CC[C@]21C=C

bond,length (Å)
C1#C2,1.206
C2-C3,1.466
C3-C4,1.536
C4-S5,1.803
S5-C6,1.807
C6-C7,1.527
C7-C8,1.528
C8-C9,1.524
C9-C10,1.522
C10-N11,1.454
N11-C12,1.454
C12-N13,1.456
C9-C14,1.524
C14-C15,1.524
C15-C16,1.543
C16-C17,1.511
C17=C18,1.333
C16-C3,1.552
C16-C7,1.552

angle,value (degrees)
C1-C2-C3,177.3
C2-C3-C4,110.1
C2-C3-C16,113.4
C4-C3-C16,113.7
C3-C4-S5,111.9
C4-S5-C6,97.3
S5-C6-C7,113.5
C6-C7-C8,112.0
C6-C7-C16,112.3
C8-C7-C16,113.4
C7-C8-C9,112.4
C8-C9-C10,111.9
C8-C9-C14,110.0
C10-C9-C14,111.2

### C[S@@](=O)[C@@H]1N[C@@H]1Br

bond,length (Å)
C1-S2,1.797
S2=O3,1.484
S2-C4,1.819
C4-N5,1.463
N5-C6,1.446
C6-Br7,1.914
C6-C4,1.470

angle,value (degrees)
C1-S2-O3,106.3
C1-S2-C4,94.2
O3-S2-C4,104.5
S2-C4-N5,114.2
S2-C4-C6,118.2
N5-C4-C6,59.1
C4-N5-C6,60.7
N5-C6-Br7,121.8
N5-C6-C4,60.2
Br7-C6-C4,120.4

### C[S@@](=O)[C@@H]1N[C@H]1Br

bond,length (Å)
C1-S2,1.796
S2=O3,1.487
S2-C4,1.803
C4-N5,1.461
N5-C6,1.447
C6-Br7,1.907
C6-C4,1.466

angle,value (degrees)
C1-S2-O3,106.7
C1-S2-C4,95.1
O3-S2-C4,103.8
S2-C4-N5,115.7
S2-C4-C6,115.7
N5-C4-C6,59.3
C4-N5-C6,60.6
N5-C6-Br7,117.1
N5-C6-C4,60.2
Br7-C6-C4,120.2

### C[S@@](=O)[C@H]1N[C@@H]1Br

bond,length (Å)
C1-S2,1.794
S2=O3,1.485
S2-C4,1.804
C4-N5,1.460
N5-C6,1.445
C6-Br7,1.908
C6-C4,1.468

angle,value (degrees)
C1-S2-O3,107.6
C1-S2-C4,95.9
O3-S2-C4,104.3
S2-C4-N5,115.4
S2-C4-C6,116.7
N5-C4-C6,59.1
C4-N5-C6,60.7
N5-C6-Br7,117.3
N5-C6-C4,60.2
Br7-C6-C4,120.5